Bond lengths and angles, computed (isolated molecules, atoms numbered as in the SMILES, hydrogens last)

ClC[C@H]1CC[C@H](C2CCC2)CC1:

| bond | length (Å) |
| --- | --- |
| Cl1-C2 | 1.791 |
| C2-C3 | 1.515 |
| C3-C4 | 1.528 |
| C4-C5 | 1.525 |
| C5-C6 | 1.527 |
| C6-C7 | 1.522 |
| C7-C8 | 1.551 |
| C8-C9 | 1.544 |
| C9-C10 | 1.544 |
| C6-C11 | 1.527 |
| C11-C12 | 1.525 |
| C12-C3 | 1.524 |
| C10-C7 | 1.551 |
| C2-H13 | 1.088 |
| C2-H14 | 1.087 |
| C3-H15 | 1.095 |
| C4-H16 | 1.092 |
| C4-H17 | 1.096 |
| C5-H18 | 1.096 |
| C5-H19 | 1.091 |
| C6-H20 | 1.099 |
| C7-H21 | 1.093 |
| C8-H22 | 1.089 |
| C8-H23 | 1.089 |
| C9-H24 | 1.089 |
| C9-H25 | 1.087 |
| C10-H26 | 1.089 |
| C10-H27 | 1.089 |
| C11-H28 | 1.091 |
| C11-H29 | 1.096 |
| C12-H30 | 1.096 |
| C12-H31 | 1.090 |

| angle | value (degrees) |
| --- | --- |
| Cl1-C2-C3 | 112.3 |
| C2-C3-C4 | 109.4 |
| C2-C3-C12 | 112.5 |
| C4-C3-C12 | 110.0 |
| C3-C4-C5 | 111.3 |
| C4-C5-C6 | 112.0 |
| C5-C6-C7 | 111.3 |
| C5-C6-C11 | 109.3 |
| C7-C6-C11 | 111.5 |
| C6-C7-C8 | 114.3 |
| C6-C7-C10 | 114.3 |
| C8-C7-C10 | 88.1 |
| C7-C8-C9 | 89.0 |
| C8-C9-C10 | 88.6 |

CS[C@@H]1C[C@@H](F)CCC1=O:

| bond | length (Å) |
| --- | --- |
| C1-S2 | 1.801 |
| S2-C3 | 1.821 |
| C3-C4 | 1.529 |
| C4-C5 | 1.515 |
| C5-F6 | 1.392 |
| C5-C7 | 1.512 |
| C7-C8 | 1.529 |
| C8-C9 | 1.513 |
| C9=O10 | 1.212 |
| C9-C3 | 1.518 |
| C1-H11 | 1.087 |
| C1-H12 | 1.087 |
| C1-H13 | 1.087 |
| C3-H14 | 1.089 |
| C4-H15 | 1.092 |
| C4-H16 | 1.090 |
| C5-H17 | 1.092 |
| C7-H18 | 1.089 |
| C7-H19 | 1.092 |
| C8-H20 | 1.087 |
| C8-H21 | 1.093 |

| angle | value (degrees) |
| --- | --- |
| C1-S2-C3 | 99.5 |
| S2-C3-C4 | 109.3 |
| S2-C3-C9 | 107.7 |
| C4-C3-C9 | 112.6 |
| C3-C4-C5 | 112.0 |
| C4-C5-F6 | 108.1 |
| C4-C5-C7 | 111.3 |
| F6-C5-C7 | 109.0 |
| C5-C7-C8 | 110.3 |
| C7-C8-C9 | 111.8 |
| C8-C9-O10 | 122.5 |
| C8-C9-C3 | 116.6 |
| O10-C9-C3 | 120.8 |